## Geometry, calculated (isolated molecules, Å, at the energy minimum)

34
C13H12ClN7O
O 0.45 -5.68 -1.31
H 0.55 -3.79 0.17
C 0.64 0.24 1.10
N 1.13 -4.85 -2.23
H 0.82 2.84 1.83
N -3.68 3.41 0.79
H -0.46 0.44 2.91
C 1.08 -3.50 -1.87
H 1.23 0.82 3.07
C 0.85 -1.70 -0.31
C -1.17 2.68 1.72
H 1.68 -0.51 -3.40
C 1.17 -0.76 -1.33
N 0.06 2.35 2.29
C 0.81 -3.08 -0.60
C -1.27 3.48 0.58
H -0.35 4.40 -0.95
N -0.14 3.93 -0.08
Cl 0.22 -2.13 2.29
N 1.22 0.57 -1.13
C 1.40 -2.57 -2.90
H -2.72 4.45 -0.68
H 0.54 3.19 -0.23
H 0.72 -5.02 -3.14
C 1.44 -1.24 -2.64
H -2.37 1.67 3.19
C 0.36 0.94 2.42
C -2.38 2.28 2.30
C -2.57 3.82 0.18
C 0.59 -1.13 0.95
N 0.96 1.05 0.06
H 1.13 -6.29 -1.01
H 1.62 -2.94 -3.90
N -3.58 2.62 1.85

Structure: Nc1cnncc1NCc1nnc2ccc(NO)cc2c1Cl